**Electron affinities of radicals (calculated, isolated molecules, 298.15 K, ±0.6 kcal/mol)**

| radical | anion | electron affinity (kcal/mol) |
| --- | --- | --- |
| [CH2]C(=O)Nc1cc(O)cc(CO)n1 | [CH2-]C(=O)Nc1cc(O)cc(CO)n1 | 52.7 |
| CC(=O)Nc1cc(O)cc(C[O])n1 | CC(=O)Nc1cc(O)cc(C[O-])n1 | 54.5 |
| [CH2]C(=O)Nc1cc(O)nc(Br)c1 | [CH2-]C(=O)Nc1cc(O)nc(Br)c1 | 55.9 |
| [CH2]C(=O)Nc1cc(O)cc(C(=O)O)n1 | [CH2-]C(=O)Nc1cc(O)cc(C(=O)O)n1 | 59.5 |
| CC(=O)Nc1cc([O])nc(Br)c1 | CC(=O)Nc1cc([O-])nc(Br)c1 | 75.2 |
| CC(=O)[N]c1cc(O)cc(CO)n1 | CC(=O)[N-]c1cc(O)cc(CO)n1 | 75.3 |
| CC(=O)Nc1cc([O])cc(CO)n1 | CC(=O)Nc1cc([O-])cc(CO)n1 | 79.3 |
| CC(=O)[N]c1cc(O)nc(Br)c1 | CC(=O)[N-]c1cc(O)nc(Br)c1 | 80.3 |
| CC(=O)[N]c1cc(O)cc(C(=O)O)n1 | CC(=O)[N-]c1cc(O)cc(C(=O)O)n1 | 84.1 |
| CC(=O)Nc1cc(O)cc(C([O])=O)n1 | CC(=O)Nc1cc(O)cc(C(=O)[O-])n1 | 85.9 |
| CC(=O)Nc1cc([O])cc(C(=O)O)n1 | CC(=O)Nc1cc([O-])cc(C(=O)O)n1 | 87.6 |